Calculated enthalpies of isomers of C11H13NO5S (gas phase, 298.15 K, from a machine-learned potential, ±3 kJ/mol):

isomer: enthalpy above the lowest of these (kJ/mol)
- CS(=O)(=O)c1ccc(C(=O)O[C@@H]2CCOC2)nc1: 118.2
- COC(=O)C[C@@H](C)OC(=O)c1c(C=O)nsc1C: 21.7
- COC(=O)c1cccc(S(C)(=O)=O)c1NC(C)=O: 0.0